Isomers of C14H26N2O2S2, calculated (isolated molecules, 298.15 K, ±1.3 kJ/mol):

| isomer | enthalpy above the lowest of these (kJ/mol) |
| --- | --- |
| CO[C@H](C[C@H]1CNC[C@@H](/C=N/O)C1)[C@H]1CCCS[C@@H]1S | 27.3 |
| CO[C@H](C[C@H]1CNC[C@H](/C=N/O)C1)[C@@H]1CCCS[C@H]1S | 24.3 |
| CO[C@H](C[C@H]1CNC[C@H](/C=N/O)C1)[C@@H]1CCCS[C@@H]1S | 11.7 |
| CO[C@H](C[C@H]1CNC[C@@H](/C=N/O)C1)[C@H]1CCCS[C@H]1S | 0.0 |